## Enthalpies of isomers of C9H11Br (computed, isolated molecules, 298.15 K, machine-learned potential, ±0.2 kcal/mol)

| isomer | enthalpy above the lowest of these (kcal/mol) |
| --- | --- |
| C=CC/C=C/C=C\C=C\Br | 2.0 |
| C=CC/C=C/C=C\C=C/Br | 1.6 |
| C=CC/C=C/C=C/C=C/Br | 0.6 |
| C=CC/C=C/C=C/C=C\Br | 0.0 |